Calculated electron affinities of radicals (gas phase, 298.15 K, from a machine-learned potential, ±0.5 kcal/mol)

radical: anion | electron affinity (kcal/mol)
[C]#CCS: [C-]#CCS | 73.6
C#CC[S]: C#CC[S-] | 52.2
[CH2]S(=O)CC(N)(C#N)C1CCC1: [CH2-]S(=O)CC(N)(C#N)C1CCC1 | 52.7
CS(=O)[CH]C(N)(C#N)C1CCC1: CS(=O)[CH-]C(N)(C#N)C1CCC1 | 53.2
CS(=O)CC([NH])(C#N)C1CCC1: CS(=O)CC([NH-])(C#N)C1CCC1 | 52.3
CCC1CC([O])CO1: CCC1CC([O-])CO1 | 49.4
COC(=O)[CH]C(=O)Nc1cccc(C(C)C)c1: COC(=O)[CH-]C(=O)Nc1cccc(C(C)C)c1 | 68.9
COC(=O)CC(=O)[N]c1cccc(C(C)C)c1: COC(=O)CC(=O)[N-]c1cccc(C(C)C)c1 | 66.8
COC(=O)[CH]NS(C)(=O)=O: COC(=O)[CH-]NS(C)(=O)=O | 49.1
COC(=O)C[N]S(C)(=O)=O: COC(=O)C[N-]S(C)(=O)=O | 73.0
[CH2]S(=O)(=O)NCC(=O)OC: [CH2-]S(=O)(=O)NCC(=O)OC | 52.7